**Reaction enthalpies from bond strengths, calculated (isolated molecules, 298.15 K, bond dissociation enthalpies in kJ/mol, machine-learned potential, ±2 kJ/mol)**

CS(=O)(=O)CC(F)=S + C → CF + CS(=O)(=O)CC=S
Broken: F-C in CS(=O)(=O)CC(F)=S 460.3, C-H in C 438.0
Formed: F-C in CF 461.5, C-H in CS(=O)(=O)CC=S 386.7
ΔH = 898.3 - 848.2 = 50.1 kJ/mol